## Computed proton affinities (gas phase, 298.15 K, machine-learned potential, ±0.6 kcal/mol)

### C#CC1CC(SC)CO1

ion formed,atom,proton affinity (kcal/mol)
C#CC1CC([SH+]C)CO1,S,202.2
C#CC1CC(SC)C[OH+]1,O,199.4

### C[Si](C)(C)OB(O)C(O)C(c1cc(OC(F)(F)F)nnn1)C(F)F

ion formed,atom,proton affinity (kcal/mol)
C[Si](C)(C)OB(O)C(O)C(c1cc(OC(F)(F)F)nn[nH+]1)C(F)F,N,212.8
C[Si](C)(C)OB(O)C(O)C(c1cc(OC(F)(F)F)n[nH+]n1)C(F)F,N,209.2
C[Si](C)(C)OB(O)C(O)C(c1cc(OC(F)(F)F)[nH+]nn1)C(F)F,N,203.0
C[Si](C)(C)OB(O)C(O)C(c1cc([OH+]C(F)(F)F)nnn1)C(F)F,O,151.0